## Enthalpies of isomers, calculated (isolated molecules, 298.15 K)

### C8H10N2O (±0.9 kJ/mol)

| isomer | relative enthalpy (kJ/mol) |
| --- | --- |
| C#CCC[C@@](N)(C#N)[C@H]1CO1 | 0.0 |
| C#CCC[C@@](N)(C#N)[C@@H]1CO1 | 0.1 |

### C9H15N3 (±0.9 kJ/mol)

| isomer | relative enthalpy (kJ/mol) |
| --- | --- |
| C=C[C@@H](CC#N)N/C=C\N(C)C | 0.0 |
| C=C[C@@H](CC#N)N/C=C/N(C)C | 2.6 |

### C10H9BrClN8O2P (±1.4 kJ/mol)

| isomer | relative enthalpy (kJ/mol) |
| --- | --- |
| C[P@@](n1nnnc1Cl)[C@@](C#Cc1cc(Br)cnn1)(NN)C(=O)O | 0.0 |
| C[P@@](n1nnnc1Cl)[C@](C#Cc1cc(Br)cnn1)(NN)C(=O)O | 16.2 |

### C9H17N5O2Si (±1.1 kJ/mol)

| isomer | relative enthalpy (kJ/mol) |
| --- | --- |
| CNC[Si@@](C)(c1nnc[nH]1)[C@H](/C=N/O)C(C)=O | 0.0 |
| CNC[Si@@](C)(c1nnc[nH]1)[C@@H](/C=N\O)C(C)=O | 7.2 |
| CNC[Si@@](C)(c1nnc[nH]1)[C@H](/C=N\O)C(C)=O | 9.6 |
| CNC[Si@@](C)(c1nnc[nH]1)[C@@H](/C=N/O)C(C)=O | 9.7 |

### C12H15NSi (±3 kJ/mol)

| isomer | relative enthalpy (kJ/mol) |
| --- | --- |
| C[Si](C)(C)c1cccc2ncccc12 | 0.0 |
| C[Si](C)(C)c1cncc2ccccc12 | 1.5 |
| C[Si](C)(C)c1nccc2ccccc12 | 10.1 |
| C=Cc1ccc(C#N)cc1[Si](C)(C)C | 82.6 |

### C10H13NO (±2 kJ/mol)

| isomer | relative enthalpy (kJ/mol) |
| --- | --- |
| CCc1cc(C)cc(C(C)=O)n1 | 0.0 |
| CC(=O)c1cccc(C(C)C)n1 | 8.0 |
| C=Cc1cncc(C)c1CCO | 102.1 |
| COCC/N=C/c1ccccc1 | 133.0 |
| CCC[C@@H](N=O)c1ccccc1 | 238.8 |
| C=C[C@@H](C#N)C[C@H](C=C)[C@@H]1CO1 | 291.3 |
| C#C[C@@H](C=C)N/C=C\CC(C)=O | 334.5 |
| C#CC/C=C/N[C@@H](C=C)C(C)=O | 335.3 |

### C8H13NO2S (±0.9 kJ/mol)

| isomer | relative enthalpy (kJ/mol) |
| --- | --- |
| C#CCCN(C)/C=C/S(C)(=O)=O | 0.0 |
| C#CCCN(C)/C=C\S(C)(=O)=O | 29.2 |

### C8H16N2O2 (±2 kJ/mol)

| isomer | relative enthalpy (kJ/mol) |
| --- | --- |
| CC(=O)NCCCCCC(N)=O | 0.0 |
| CC(=O)NCCCCNC(C)=O | 15.7 |
| CC[C@@H](CN)C(=O)NCC(C)=O | 80.0 |
| C=CC[C@@H](C(=O)NCO)N(C)C | 193.2 |
| CO/C(CN(C)C)=N/CC(C)=O | 238.5 |
| CC(C)(C)C/C=C/CN[N+](=O)[O-] | 460.4 |